# Reaction thermochemistry, calculated (gas phase, 298.15 K, ±0.6 kcal/mol)

reaction	type	reaction enthalpy (kcal/mol)	Gibbs energy of reaction (kcal/mol)
[SiH3]CC=Cc1cccs1 + Br → [SiH3]CC(Br)Cc1cccs1	addition of hydrogen bromide to the C=C bond	-13.5	-2.4
[SiH3]CC=Cc1cccs1 + O → OC(CC[SiH3])c1cccs1	addition of water to the C=C bond	-5.7	5.5
COc1ccc(C=CCl)cc1 + Br → COc1ccc(CC(Cl)Br)cc1	addition of hydrogen bromide to the C=C bond	-12.7	-1.5
COc1ccc(C=CCl)cc1 + ClCl → COc1ccc(C=CCl)c(Cl)c1 + Cl	chlorination of the aromatic ring	-28.8	-28.1
OB(O)C=CCl + Br → OB(O)CC(Cl)Br	addition of hydrogen bromide to the C=C bond	-12.6	-1.8
OB(O)C=CCl + [H][H] → OB(O)CCCl	hydrogenation of the C=C bond	-27.9	-19.3
BrC=CCCc1ccccc1 + C → CCC=CBr + Cc1ccccc1	exchange of groups with methane	3.3	-0.5
BrC=CCCc1ccccc1 + Br → BrC(Br)CCCc1ccccc1	addition of hydrogen bromide to the C=C bond	-14.7	-3.5
BrCC=Cc1ccncc1 + Br → BrCCC(Br)c1ccncc1	addition of hydrogen bromide to the C=C bond	-14.7	-3.3
BrCC=Cc1ccncc1 + ClCl → Clc1cc(C=CCBr)ccn1 + Cl	chlorination of the aromatic ring	-30.7	-30.1
C#CC=CC + O → C#CCC(C)O	addition of water to the C=C bond	-9.2	2.3
C#CC=CC + O → C#CC(O)CC	addition of water to the C=C bond	-4.9	6.3